Conformers, calculated (gas phase, atoms numbered as in the SMILES, hydrogens last, ±0.1 kcal/mol):

FC(F)(F)[C@@H]1C[C@@H]2OCC[C@]21NCc1nccnn1

conformer: shape, ΔE (kcal/mol)
1: F1-C2-C5-C6 168°; C10-C11-N12-C13 65°; C11-N12-C13-C14 -91°; N12-C13-C14-N15 -40°, 0.00
2: F1-C2-C5-C6 165°; C10-C11-N12-C13 66°; C11-N12-C13-C14 -170°; N12-C13-C14-N15 37°, 0.07
3: F1-C2-C5-C6 45°; C10-C11-N12-C13 65°; C11-N12-C13-C14 -178°; N12-C13-C14-N15 41°, 0.12
4: F1-C2-C5-C6 41°; C10-C11-N12-C13 -43°; C11-N12-C13-C14 -77°; N12-C13-C14-N15 -38°, 1.46

FC(F)(F)[C@@H]1C[C@H]2OCC[C@@]21NCc1nccnn1

1: F1-C2-C5-C6 53°; C10-C11-N12-C13 -72°; C11-N12-C13-C14 177°; N12-C13-C14-N15 -48°, 0.00
2: F1-C2-C5-C6 -71°; C10-C11-N12-C13 -70°; C11-N12-C13-C14 92°; N12-C13-C14-N15 -163°, 0.12
3: F1-C2-C5-C6 170°; C10-C11-N12-C13 -69°; C11-N12-C13-C14 86°; N12-C13-C14-N15 39°, 0.47
4: F1-C2-C5-C6 53°; C10-C11-N12-C13 -59°; C11-N12-C13-C14 -60°; N12-C13-C14-N15 96°, 1.21
5: F1-C2-C5-C6 52°; C10-C11-N12-C13 -85°; C11-N12-C13-C14 -168°; N12-C13-C14-N15 45°, 2.42

FC(F)(F)[C@@H]1C[C@H]2OCC[C@]21NCc1nccnn1

1: F1-C2-C5-C6 50°; C10-C11-N12-C13 66°; C11-N12-C13-C14 152°; N12-C13-C14-N15 169°; hydrogen bond N12-H···N19 2.17 Å, 0.00
2: F1-C2-C5-C6 171°; C10-C11-N12-C13 66°; C11-N12-C13-C14 160°; N12-C13-C14-N15 -25°, 0.05
3: F1-C2-C5-C6 -67°; C10-C11-N12-C13 52°; C11-N12-C13-C14 61°; N12-C13-C14-N15 101°, 0.38
4: F1-C2-C5-C6 174°; C10-C11-N12-C13 -54°; C11-N12-C13-C14 -65°; N12-C13-C14-N15 -45°, 0.74
5: F1-C2-C5-C6 50°; C10-C11-N12-C13 67°; C11-N12-C13-C14 -117°; N12-C13-C14-N15 -75°, 0.82

O=CCOC(=O)CC(F)F

1: O1-C2-C3-O4 0°; C2-C3-O4-C5 -73°; C3-O4-C5-O6 -7°; O4-C5-C7-C8 157°; C5-C7-C8-F9 -71°, 0.00
2: O1-C2-C3-O4 -177°; C2-C3-O4-C5 69°; C3-O4-C5-O6 -2°; O4-C5-C7-C8 147°; C5-C7-C8-F9 174°, 0.84
3: O1-C2-C3-O4 0°; C2-C3-O4-C5 75°; C3-O4-C5-O6 5°; O4-C5-C7-C8 163°; C5-C7-C8-F9 170°, 0.86
4: O1-C2-C3-O4 1°; C2-C3-O4-C5 -76°; C3-O4-C5-O6 -9°; O4-C5-C7-C8 -24°; C5-C7-C8-F9 -165°, 1.66
5: O1-C2-C3-O4 -2°; C2-C3-O4-C5 177°; C3-O4-C5-O6 0°; O4-C5-C7-C8 -155°; C5-C7-C8-F9 -172°, 2.26

Nc1ccc(NC(=O)COC(=O)[C@@H]2SCN[C@@H]2NCCCO)cn1

1: H25-N1-C2-C3 31°; C4-C5-N6-C7 -136°; C5-N6-C7-O8 -3°; N6-C7-C9-O10 -11°; C7-C9-O10-C11 92°; hydrogen bond N6-H···N18 2.10 Å; hydrogen bond N16-H···O12 2.29 Å, 0.00
2: H25-N1-C2-C3 163°; C4-C5-N6-C7 -4°; C5-N6-C7-O8 2°; N6-C7-C9-O10 -1°; C7-C9-O10-C11 96°, 0.25
3: H25-N1-C2-C3 164°; C4-C5-N6-C7 2°; C5-N6-C7-O8 2°; N6-C7-C9-O10 3°; C7-C9-O10-C11 95°, 0.91
4: H25-N1-C2-C3 -29°; C4-C5-N6-C7 -150°; C5-N6-C7-O8 -2°; N6-C7-C9-O10 154°; C7-C9-O10-C11 -73°; hydrogen bond N18-H···O8 2.06 Å, 3.19
5: H25-N1-C2-C3 165°; C4-C5-N6-C7 -167°; C5-N6-C7-O8 -3°; N6-C7-C9-O10 160°; C7-C9-O10-C11 -68°; hydrogen bond N18-H···O12 2.26 Å, 4.14

Nc1ccc(NC(=O)COC(=O)[C@@H]2SCN[C@H]2NCCCO)cn1

1: H25-N1-C2-C3 26°; C4-C5-N6-C7 -68°; C5-N6-C7-O8 169°; N6-C7-C9-O10 160°; C7-C9-O10-C11 -69°; hydrogen bond N16-H···O8 2.26 Å, 0.00
2: H25-N1-C2-C3 -163°; C4-C5-N6-C7 0°; C5-N6-C7-O8 -4°; N6-C7-C9-O10 -69°; C7-C9-O10-C11 88°; hydrogen bond N6-H···O12 2.01 Å, 1.25
3: H25-N1-C2-C3 -31°; C4-C5-N6-C7 -4°; C5-N6-C7-O8 8°; N6-C7-C9-O10 1°; C7-C9-O10-C11 152°, 1.94
4: H25-N1-C2-C3 -164°; C4-C5-N6-C7 -164°; C5-N6-C7-O8 -9°; N6-C7-C9-O10 -68°; C7-C9-O10-C11 89°; hydrogen bond N6-H···O12 2.06 Å, 2.91
5: H25-N1-C2-C3 -30°; C4-C5-N6-C7 -8°; C5-N6-C7-O8 4°; N6-C7-C9-O10 68°; C7-C9-O10-C11 -89°; hydrogen bond N6-H···O12 2.00 Å; hydrogen bond O22-H···N18 2.05 Å, 2.96